**Conformers (calculated, gas phase, atoms numbered as in the SMILES, hydrogens last, from a machine-learned potential, ±0.004 eV)**

CCO[C@@H]1CCCN[C@@H]1SC[C@H]1C[C@](C#N)(OCC)CCN1

| conformer | shape | relative energy (eV) |
| --- | --- | --- |
| 1 | C1-C2-O3-C4 -176°; C2-O3-C4-C5 -160°; N8-C9-S10-C11 -77°; C9-S10-C11-C12 89°; S10-C11-C12-C13 164°; hydrogen bond N22-H···N8 2.07 Å | 0.000 |
| 2 | C1-C2-O3-C4 75°; C2-O3-C4-C5 -117°; N8-C9-S10-C11 157°; C9-S10-C11-C12 158°; S10-C11-C12-C13 175° | 0.194 |
| 3 | C1-C2-O3-C4 162°; C2-O3-C4-C5 -72°; N8-C9-S10-C11 -65°; C9-S10-C11-C12 -112°; S10-C11-C12-C13 -176° | 0.258 |
| 4 | C1-C2-O3-C4 -82°; C2-O3-C4-C5 -96°; N8-C9-S10-C11 152°; C9-S10-C11-C12 -179°; S10-C11-C12-C13 -61° | 0.286 |
| 5 | C1-C2-O3-C4 -82°; C2-O3-C4-C5 -91°; N8-C9-S10-C11 167°; C9-S10-C11-C12 -75°; S10-C11-C12-C13 -39° | 0.411 |

CC(=O)N[C@@H]1C[C@H]([N+](=O)[O-])CCC1=O

| conformer | shape | relative energy (eV) |
| --- | --- | --- |
| 1 | C1-C2-N4-C5 -176°; C2-N4-C5-C6 -78°; C6-C7-N8-O9 -57° | 0.000 |
| 2 | C1-C2-N4-C5 -174°; C2-N4-C5-C6 -79°; C6-C7-N8-O9 124° | 0.000 |
| 3 | C1-C2-N4-C5 -175°; C2-N4-C5-C6 -79°; C6-C7-N8-O9 121° | 0.009 |
| 4 | C1-C2-N4-C5 -174°; C2-N4-C5-C6 -78°; C6-C7-N8-O9 125° | 0.108 |
| 5 | C1-C2-N4-C5 -173°; C2-N4-C5-C6 -78°; C6-C7-N8-O9 -73° | 0.116 |

C1C[C@@H]2OCNC[C@@H]2O1

| conformer | shape | relative energy (eV) |
| --- | --- | --- |
| 1 | C2 on C3 equatorial; O9 on C8 axial | 0.000 |
| 2 | differs in other angles | 0.222 |
| 3 | differs in other angles | 0.312 |

C1C[C@H]2OCNC[C@@H]2O1

| conformer | shape | relative energy (eV) |
| --- | --- | --- |
| 1 | C2 on C3 equatorial; O9 on C8 equatorial | 0.000 |
| 2 | C2 on C3 equatorial; O9 on C8 equatorial | 0.166 |
| 3 | differs in other angles | 0.254 |